Computed enthalpies of isomers (gas phase, 298.15 K, from a machine-learned potential, ±0.011 eV):

C12H14N2O3:

isomer	relative enthalpy (eV)
CN(C)[C@H]1C(=O)NC(=O)[C@H]1Oc1ccccc1	0.088
CN(C)[C@H]1C(=O)NC(=O)[C@@H]1Oc1ccccc1	0.000

C6H11F2N3O3S:

isomer	relative enthalpy (eV)
NN[C@]1(C(O)(F)F)C[C@H](O)S[C@H]1/C=N\O	0.195
NN[C@]1(C(O)(F)F)C[C@H](O)S[C@@H]1/C=N\O	0.151
NN[C@]1(C(O)(F)F)C[C@H](O)S[C@H]1/C=N/O	0.014
NN[C@]1(C(O)(F)F)C[C@H](O)S[C@@H]1/C=N/O	0.000